Calculated heats of reaction (isolated molecules, 298.15 K, ±0.03 eV)

reaction	type	reaction enthalpy (eV)	ΔG (eV)
O=C(O)c1cccc(OCS)c1 + ClCl (chlorine) -> O=C(O)c1cccc(OC(S)Cl)c1 + Cl (hydrogen chloride)	chlorination of a saturated carbon	-1.164	-1.136
O=C(O)c1cccc(OCS)c1 + O[N+](=O)[O-] (nitric acid) -> O=C(O)c1cccc(OCS)c1[N+](=O)[O-] + O (water)	nitration of the aromatic ring with nitric acid	-0.850	-0.780
CC(Cc1ccccc1)[N+](=O)[O-] + ClCl (chlorine) -> CC(Cc1ccc(Cl)cc1)[N+](=O)[O-] + Cl (hydrogen chloride)	chlorination of the aromatic ring	-1.268	-1.245
CC(Cc1ccccc1)[N+](=O)[O-] + 3 [H][H] (hydrogen) -> CC(N)Cc1ccccc1 + 2 O (water)	reduction of the nitro group with hydrogen	-4.467	-4.326
CSC1CCN(N(C)C)C1 + ClCl (chlorine) -> CSC1CN(N(C)C)CC1Cl + Cl (hydrogen chloride)	chlorination of a saturated carbon	-1.304	-1.287
CSC1CCN(N(C)C)C1 + ClCl (chlorine) -> CSC1(Cl)CCN(N(C)C)C1 + Cl (hydrogen chloride)	chlorination of a saturated carbon	-1.312	-1.277
NC1CCC([N+](=O)[O-])CC1 + ClCl (chlorine) -> NC1CCC([N+](=O)[O-])CC1Cl + Cl (hydrogen chloride)	chlorination of a saturated carbon	-1.347	-1.317
NC1CCC([N+](=O)[O-])CC1 + ClCl (chlorine) -> NC1CCC(Cl)([N+](=O)[O-])CC1 + Cl (hydrogen chloride)	chlorination of a saturated carbon	-1.168	-1.115
CC(=O)Nc1nc(CO)c[nH]1 + O (water) -> CC(=O)O (acetic acid) + Nc1nc(CO)c[nH]1	hydrolysis of the C(=O)-N bond	0.273	0.195
CC(=O)Nc1nc(CO)c[nH]1 + O[N+](=O)[O-] (nitric acid) -> CC(=O)Nc1nc(CO)c([N+](=O)[O-])[nH]1 + O (water)	nitration of the aromatic ring with nitric acid	-1.266	-1.175
N#CN1CCN(CO)CC1 + O (water) -> NC(=O)N1CCN(CO)CC1	addition of water to the C≡N bond	-1.273	-0.761
N#CN1CCN(CO)CC1 -> N#CN1CCN(C=O)CC1 + [H][H] (hydrogen)	loss of hydrogen from the alcohol	0.125	-0.252
COCOC[N+](=O)[O-] + ClCl (chlorine) -> COCOC(Cl)[N+](=O)[O-] + Cl (hydrogen chloride)	chlorination of a saturated carbon	-1.075	-1.032
COCOC[N+](=O)[O-] + 3 [H][H] (hydrogen) -> COCOCN + 2 O (water)	reduction of the nitro group with hydrogen	-4.697	-4.535
Nc1nc(C(=O)O)cs1 -> Nc1nccs1 + O=C=O (carbon dioxide)	loss of carbon dioxide	-0.175	-0.643
Nc1nc(C(=O)O)cs1 + ClCl (chlorine) -> Nc1nc(C(=O)O)c(Cl)s1 + Cl (hydrogen chloride)	chlorination of the aromatic ring	-0.951	-0.934